**Heats of reaction (calculated, isolated molecules, 298.15 K, ±3 kJ/mol)**

reaction	type	heat of reaction (kJ/mol)
CCc1cccc2cc(C(C)(C)C)[nH]c12 + ClCl → CCc1cccc2cc(C(C)(C)CCl)[nH]c12 + Cl	chlorination of a saturated carbon	-122
CCc1cccc2cc(C(C)(C)C)[nH]c12 + ClCl → CC(C)(C)c1cc2cccc(CCCl)c2[nH]1 + Cl	chlorination of a saturated carbon	-124
CCc1cccc2cc(C(C)(C)C)[nH]c12 + O[N+](=O)[O-] → CCc1cc([N+](=O)[O-])cc2cc(C(C)(C)C)[nH]c12 + O	nitration of the aromatic ring with nitric acid	-140
CCc1cccc2cc(C(C)(C)C)[nH]c12 + ClCl → CCc1cccc2c(Cl)c(C(C)(C)C)[nH]c12 + Cl	chlorination of the aromatic ring	-114
CCc1cccc2cc(C(C)(C)C)[nH]c12 + ClCl → CCc1c(Cl)ccc2cc(C(C)(C)C)[nH]c12 + Cl	chlorination of the aromatic ring	-126
CCc1cccc2cc(C(C)(C)C)[nH]c12 + C → CC(C)C + CCc1cccc2cc(C)[nH]c12	exchange of groups with methane	18
CCc1cccc2cc(C(C)(C)C)[nH]c12 + C → CC + CCc1cccc2cc(C(C)C)[nH]c12	exchange of groups with methane	21
CCc1cccc2cc(C(C)(C)C)[nH]c12 + O[N+](=O)[O-] → CCc1ccc([N+](=O)[O-])c2cc(C(C)(C)C)[nH]c12 + O	nitration of the aromatic ring with nitric acid	-137
O=C1CC(c2ccccc2)CCN1F + ClCl → O=C1CC(c2ccccc2)C(Cl)CN1F + Cl	chlorination of a saturated carbon	-116
O=C1CC(c2ccccc2)CCN1F + O[N+](=O)[O-] → O=C1CC(c2ccc([N+](=O)[O-])cc2)CCN1F + O	nitration of the aromatic ring with nitric acid	-125
O=C1CC(c2ccccc2)CCN1F + ClCl → O=C1CC(c2ccccc2Cl)CCN1F + Cl	chlorination of the aromatic ring	-124
O=C1CC(c2ccccc2)CCN1F + ClCl → O=C1CC(c2ccc(Cl)cc2)CCN1F + Cl	chlorination of the aromatic ring	-122
O=C1CC(c2ccccc2)CCN1F + O[N+](=O)[O-] → O=C1CC(c2ccccc2[N+](=O)[O-])CCN1F + O	nitration of the aromatic ring with nitric acid	-113
O=C1CC(c2ccccc2)CCN1F + ClCl → O=C1CC(Cl)(c2ccccc2)CCN1F + Cl	chlorination of a saturated carbon	-126
CSC1CC(C(N)=O)CO1 + O → CSC1CC(C(=O)O)CO1 + N	hydrolysis of the C(=O)-N bond	7
CSC1CC(C(N)=O)CO1 + OO → CS(=O)C1CC(C(N)=O)CO1 + O	oxidation of the sulfur atom with hydrogen peroxide	-215
CSC1CC(C(N)=O)CO1 + ClCl → CSC1(Cl)CC(C(N)=O)CO1 + Cl	chlorination of a saturated carbon	-129
CSC1CC(C(N)=O)CO1 + C → CSC1CC(C)CO1 + NC=O	exchange of groups with methane	37
CSC1CC(C(N)=O)CO1 + ClCl → CSC1CC(Cl)(C(N)=O)CO1 + Cl	chlorination of a saturated carbon	-121
COC(=O)C(O)C(=O)OCC(F)(F)F + C → COC(=O)C(C)O + O=COCC(F)(F)F	exchange of groups with methane	15
COC(=O)C(O)C(=O)OCC(F)(F)F + C → CC(=O)OCC(F)(F)F + COC(=O)CO	exchange of groups with methane	-3
COC(=O)C(O)C(=O)OCC(F)(F)F + O → CO + O=C(O)C(O)C(=O)OCC(F)(F)F	hydrolysis of the C(=O)-O bond	24
COC(=O)C(O)C(=O)OCC(F)(F)F + ClCl → COC(=O)C(O)C(=O)OC(Cl)C(F)(F)F + Cl	chlorination of a saturated carbon	-105
COC(=O)C(O)C(=O)OCC(F)(F)F + O → COC(=O)C(O)C(=O)O + OCC(F)(F)F	hydrolysis of the C(=O)-O bond	4
COC(=O)C(O)C(=O)OCC(F)(F)F + ClCl → COC(=O)C(O)(Cl)C(=O)OCC(F)(F)F + Cl	chlorination of a saturated carbon	-111
COC(=O)C(O)C(=O)OCC(F)(F)F → COC(=O)C(=O)C(=O)OCC(F)(F)F + [H][H]	loss of hydrogen from the alcohol	123
CCCOC(=O)C(N)C(N)=O + ClCl → CCCOC(=O)C(N)(Cl)C(N)=O + Cl	chlorination of a saturated carbon	-107
CCCOC(=O)C(N)C(N)=O + C → CC + CCOC(=O)C(N)C(N)=O	exchange of groups with methane	11
CCCOC(=O)C(N)C(N)=O + ClCl → NC(=O)C(N)C(=O)OCCCCl + Cl	chlorination of a saturated carbon	-123
CCCOC(=O)C(N)C(N)=O + C → CC(N)=O + CCCOC(=O)CN	exchange of groups with methane	21
CCCOC(=O)C(N)C(N)=O + O → CCCOC(=O)C(N)C(=O)O + N	hydrolysis of the C(=O)-N bond	11
CCCOC(=O)C(N)C(N)=O + O → CCCO + NC(=O)C(N)C(=O)O	hydrolysis of the C(=O)-O bond	6
CCCOC(=O)C(N)NC(C)=O + O → CC(=O)NC(N)C(=O)O + CCCO	hydrolysis of the C(=O)-O bond	11
CCCOC(=O)C(N)NC(C)=O + ClCl → CC(=O)NC(N)C(=O)OCC(C)Cl + Cl	chlorination of a saturated carbon	-119
CCCOC(=O)C(N)NC(C)=O + O → CC(=O)O + CCCOC(=O)C(N)N	hydrolysis of the C(=O)-N bond	23
CCCOC(=O)C(N)NC(C)=O + ClCl → CCC(Cl)OC(=O)C(N)NC(C)=O + Cl	chlorination of a saturated carbon	-127
CCCOC(=O)C(N)NC(C)=O + C → CCC + COC(=O)C(N)NC(C)=O	exchange of groups with methane	32
c1noc2c1CCCN2 + O[N+](=O)[O-] → O=[N+]([O-])c1noc2c1CCCN2 + O	nitration of the aromatic ring with nitric acid	-101
c1noc2c1CCCN2 + ClCl → ClC1CCNc2oncc21 + Cl	chlorination of a saturated carbon	-132
c1noc2c1CCCN2 + ClCl → Clc1noc2c1CCCN2 + Cl	chlorination of the aromatic ring	-117
c1noc2c1CCCN2 + ClCl → ClC1CCc2cnoc2N1 + Cl	chlorination of a saturated carbon	-141
O=C(CBr)OCCO → O=CCOC(=O)CBr + [H][H]	loss of hydrogen from the alcohol	86
O=C(CBr)OCCO + C → CCO + COC(=O)CBr	exchange of groups with methane	25
O=C(CBr)OCCO + ClCl → O=C(CBr)OC(Cl)CO + Cl	chlorination of a saturated carbon	-122
O=C(CBr)OCCO + O → O=C(O)CBr + OCCO	hydrolysis of the C(=O)-O bond	20
O=C(CBr)OCCO + Cl → O=C(CCl)OCCO + Br	exchange of bromine for chlorine	13
O=C(CBr)OCCO + ClCl → O=C(OCCO)C(Cl)Br + Cl	chlorination of a saturated carbon	-96
O=C(CBr)OCCO + N → NCC(=O)OCCO + Br	exchange of bromine for amino	4
O=C(CBr)OCCO + C → CCOC(=O)CBr + CO	exchange of groups with methane	25